Relaxed molecules: calculated positions (nm); atoms in no particular order

atom x y z
O1 0.2563 -0.3222 0.1231
H2 0.3409 -0.0775 0.1512
C3 0.1948 -0.2245 0.2043
H4 -0.3734 0.0301 -0.2153
H5 -0.0539 0.2709 -0.2043
C6 -0.0639 0.2243 -0.1063
C7 0.0246 0.1042 -0.0996
H8 0.1377 -0.0815 -0.1416
H9 -0.0372 0.2970 -0.0297
H10 -0.2102 0.1189 0.1453
C11 -0.2722 0.0697 -0.2239
H12 -0.2007 -0.0125 -0.2236
H13 0.2293 -0.2434 0.3058
P14 -0.2457 0.1874 -0.0860
O15 0.1887 -0.1204 -0.0648
H16 0.2367 -0.2997 0.0317
C17 -0.2447 0.0691 0.0547
C18 0.0866 0.0707 0.0267
H19 -0.1828 -0.0188 0.0366
H20 0.0858 -0.2351 0.2033
H21 0.2050 -0.0125 0.2442
H22 -0.2646 0.1226 -0.3188
C23 0.2326 -0.0816 0.1647
O24 0.0409 0.0332 -0.2004
H25 0.0708 0.1337 0.1128
C26 0.1660 -0.0392 0.0382
H27 -0.3474 0.0369 0.0716

Bonds of each atom but hydrogen, with their lengths:
O1: C3 0.1411, H16 0.0961
C3: O1 0.1411, H13 0.1089, H20 0.1095, C23 0.1530
C6: H5 0.1090, C7 0.1493, H9 0.1089, P14 0.1866
C7: C6 0.1493, C18 0.1446, O24 0.1244
C11: H4 0.1090, H12 0.1089, P14 0.1832, H22 0.1089
P14: C6 0.1866, C11 0.1832, C17 0.1838
O15: H8 0.1001, C26 0.1331
C17: H10 0.1090, P14 0.1838, H19 0.1090, H27 0.1089
C18: C7 0.1446, H25 0.1079, C26 0.1361
C23: H2 0.1092, C3 0.1530, H21 0.1089, C26 0.1491
O24: C7 0.1244
C26: O15 0.1331, C18 0.1361, C23 0.1491

Double bonds: C7=O24, C18=C26

C18=C26 Z: C7 and O15 on the same side

SMILES: CP(C)CC(=O)/C=C(\O)CCO

Atoms in the order of the SMILES: C17, P14, C11, C6, C7, O24, C18, C26, O15, C23, C3, O1

---

atom x y z
H1 0.1455 -0.2383 -0.3037
H2 0.0329 0.1786 -0.0443
H3 -0.2097 0.1052 0.3496
H4 0.0653 -0.2755 -0.1482
C5 0.0204 0.0875 0.0111
S6 0.1951 -0.0758 -0.1413
C7 -0.0582 0.0613 0.1279
O8 0.0416 -0.1248 0.0750
C9 0.0890 -0.1975 -0.2203
O10 0.2024 0.0420 -0.2297
C11 0.0776 -0.0323 -0.0148
Si12 -0.1702 0.1745 0.2264
N13 -0.0462 -0.0636 0.1664
H14 -0.2884 0.2073 0.1448
H15 -0.0964 0.2983 0.2564
H16 -0.0008 -0.1470 -0.2553

Bonds of each atom but hydrogen, with their lengths:
C5: H2 0.1074, C7 0.1432, C11 0.1353
S6: C9 0.1797, O10 0.1475, C11 0.1780
C7: C5 0.1432, Si12 0.1872, N13 0.1312
O8: C11 0.1339, N13 0.1407
C9: H1 0.1087, H4 0.1088, S6 0.1797, H16 0.1088
O10: S6 0.1475
C11: C5 0.1353, S6 0.1780, O8 0.1339
Si12: H3 0.1468, C7 0.1872, H14 0.1473, H15 0.1472
N13: C7 0.1312, O8 0.1407

Double bond: S6=O10
Aromatic bonds: C5:C7, C5:C11, C7:N13, O8:C11, O8:N13

SMILES: C[S@@](=O)c1cc([SiH3])no1

Atoms in the order of the SMILES: C9, S6, O10, C11, C5, C7, Si12, N13, O8

---

atom x y z
H1 -0.3113 0.0659 0.2172
H2 0.1951 0.1349 -0.1468
C3 0.1232 0.0539 -0.1524
H4 -0.3033 0.0819 0.0414
H5 0.0380 0.0136 0.2645
C6 -0.0547 0.0442 0.0153
C7 0.1663 -0.0702 0.0625
H8 -0.1219 0.0157 0.3395
H9 0.2346 -0.1258 -0.0017
H10 0.1225 -0.1484 -0.2428
C11 -0.2669 0.0249 0.1266
N12 -0.1228 0.0352 0.1341
C13 0.1500 -0.0458 -0.2620
H14 -0.0630 0.0151 -0.2665
F15 0.2470 0.0149 0.1408
H16 -0.0671 -0.1298 0.2559
H17 0.0492 0.1343 -0.3462
H18 0.1182 -0.1391 0.1311
H19 -0.1131 0.0956 -0.0603
C20 -0.0647 -0.0202 0.2540
C21 0.0375 0.0535 -0.2756
H22 -0.3006 -0.0788 0.1156
C23 0.0702 0.0071 -0.0209
H24 0.2376 -0.0323 -0.3235

Bonds of each atom but hydrogen, with their lengths:
C3: H2 0.1085, C13 0.1506, C21 0.1501, C23 0.1493
C6: N12 0.1372, H19 0.1085, C23 0.1352
C7: H9 0.1090, F15 0.1410, H18 0.1085, C23 0.1489
C11: H1 0.1089, H4 0.1088, N12 0.1447, H22 0.1096
N12: C6 0.1372, C11 0.1447, C20 0.1443
C13: C3 0.1506, H10 0.1079, C21 0.1507, H24 0.1079
F15: C7 0.1410
C20: H5 0.1086, H8 0.1090, N12 0.1443, H16 0.1096
C21: C3 0.1501, C13 0.1507, H14 0.1080, H17 0.1079
C23: C3 0.1493, C6 0.1352, C7 0.1489

Double bond: C6=C23

C6=C23 Z: N12 and C7 on the same side

SMILES: CN(C)/C=C(\CF)C1CC1

Atoms in the order of the SMILES: C11, N12, C20, C6, C23, C7, F15, C3, C21, C13

---

atom x y z
O1 -0.2202 -0.1163 -0.0506
H2 -0.0404 -0.3242 0.1550
H3 -0.1799 0.1129 0.0046
H4 0.0504 0.1279 -0.2032
H5 -0.0821 0.1450 0.1489
H6 -0.0751 0.0034 -0.1988
C7 -0.1365 -0.1666 0.0201
C8 0.0257 0.0405 -0.0088
O9 0.0790 -0.1540 0.1220
H10 0.1832 0.1859 -0.0047
C11 -0.0006 -0.0966 0.0514
H12 0.1688 0.0937 0.1457
H13 -0.0558 0.2387 0.0021
H14 0.2415 0.0190 0.0039
S15 -0.1599 -0.3249 0.0943
C16 -0.0808 0.1396 0.0400
C17 0.0232 0.0307 -0.1619
H18 0.0961 -0.0422 -0.1974
C19 0.1634 0.0873 0.0371

Bonds of each atom but hydrogen, with their lengths:
O1: C7 0.1206
C7: O1 0.1206, C11 0.1560, S15 0.1764
C8: C11 0.1520, C16 0.1534, C17 0.1534, C19 0.1525
O9: C11 0.1209
C11: C7 0.1560, C8 0.1520, O9 0.1209
S15: H2 0.1340, C7 0.1764
C16: H3 0.1086, H5 0.1090, C8 0.1534, H13 0.1090
C17: H4 0.1091, H6 0.1085, C8 0.1534, H18 0.1090
C19: C8 0.1525, H10 0.1089, H12 0.1089, H14 0.1089

Double bonds: O1=C7, O9=C11

SMILES: CC(C)(C)C(=O)C(=O)S

Atoms in the order of the SMILES: C17, C8, C19, C16, C11, O9, C7, O1, S15

---

atom x y z
H1 -0.1805 -0.2563 -0.1549
H2 0.2627 -0.0354 0.0721
H3 -0.1640 -0.0174 -0.1391
C4 0.0607 0.0228 0.0193
N5 -0.2292 -0.2071 -0.0810
C6 0.2061 0.1831 0.0726
O7 -0.0045 0.1425 0.0099
C8 0.0854 0.2381 0.0427
C9 -0.1602 -0.0834 -0.0522
C10 -0.0146 -0.0992 -0.0115
H11 -0.2234 -0.2683 -0.0006
O12 0.0392 -0.2079 -0.0041
C13 0.1900 0.0424 0.0574
H14 0.0495 0.3393 0.0402
H15 -0.2120 -0.0297 0.0275
H16 0.2948 0.2363 0.1017

Bonds of each atom but hydrogen, with their lengths:
C4: O7 0.1366, C10 0.1466, C13 0.1362
N5: H1 0.1013, C9 0.1445, H11 0.1012
C6: C8 0.1360, C13 0.1424, H16 0.1074
O7: C4 0.1366, C8 0.1353
C8: C6 0.1360, O7 0.1353, H14 0.1074
C9: H3 0.1092, N5 0.1445, C10 0.1520, H15 0.1092
C10: C4 0.1466, C9 0.1520, O12 0.1215
O12: C10 0.1215
C13: H2 0.1075, C4 0.1362, C6 0.1424

Double bond: C10=O12
Aromatic bonds: C4:O7, C4:C13, C6:C8, C6:C13, O7:C8

SMILES: NCC(=O)c1ccco1

Atoms in the order of the SMILES: N5, C9, C10, O12, C4, C13, C6, C8, O7

---

atom x y z
C1 0.1326 -0.0569 -0.1541
C2 -0.2428 -0.1318 0.2028
C3 -0.4062 -0.1785 0.0331
H4 0.2138 0.4744 0.0325
C5 0.2602 0.1369 -0.0580
H6 0.3015 0.0344 -0.2415
C7 0.2643 0.0127 -0.1411
O8 0.1414 -0.1707 -0.2283
C9 0.0173 -0.0153 -0.1017
C10 0.2825 0.1486 0.0764
H11 0.3096 0.0645 0.1386
C12 -0.3718 -0.1693 0.1678
H13 -0.4449 -0.1912 0.2442
O14 -0.0969 -0.0873 -0.1321
H15 -0.3380 -0.1555 -0.1704
H16 0.0061 0.0748 -0.0436
H17 -0.5064 -0.2075 0.0046
H18 0.0528 -0.2084 -0.2330
H19 0.2795 0.3110 0.2273
S20 0.2192 0.2894 -0.1262
C21 0.2660 0.2815 0.1244
C22 0.2316 0.3685 0.0251
H23 0.3353 -0.0575 -0.0970
C24 -0.1478 -0.1033 0.1050
C25 -0.3130 -0.1498 -0.0654
H26 -0.2148 -0.1251 0.3069
C27 -0.1841 -0.1122 -0.0288
H28 -0.0470 -0.0759 0.1323

Bonds of each atom but hydrogen, with their lengths:
C1: C7 0.1495, O8 0.1361, C9 0.1333
C2: C12 0.1388, C24 0.1393, H26 0.1080
C3: C12 0.1393, H17 0.1081, C25 0.1386
C5: C7 0.1495, C10 0.1367, S20 0.1720
C7: C1 0.1495, C5 0.1495, H6 0.1092, H23 0.1092
O8: C1 0.1361, H18 0.0964
C9: C1 0.1333, O14 0.1384, H16 0.1078
C10: C5 0.1367, H11 0.1081, C21 0.1423
C12: C2 0.1388, C3 0.1393, H13 0.1080
O14: C9 0.1384, C27 0.1375
S20: C5 0.1720, C22 0.1712
C21: C10 0.1423, H19 0.1079, C22 0.1364
C22: H4 0.1076, S20 0.1712, C21 0.1364
C24: C2 0.1393, C27 0.1389, H28 0.1080
C25: C3 0.1386, H15 0.1081, C27 0.1392
C27: O14 0.1375, C24 0.1389, C25 0.1392

Double bond: C1=C9
Aromatic bonds: C2:C12, C2:C24, C3:C12, C3:C25, C5:C10, C5:S20, C10:C21, S20:C22, C21:C22, C24:C27, C25:C27

C1=C9 Z: O8 and O14 on the same side

SMILES: O/C(=C\Oc1ccccc1)Cc1cccs1

Atoms in the order of the SMILES: O8, C1, C9, O14, C27, C24, C2, C12, C3, C25, C7, C5, C10, C21, C22, S20